Conformers, calculated (gas phase, atoms numbered as in the SMILES, hydrogens last, machine-learned potential, ±0.4 kJ/mol)

**CC(=O)Oc1nc(N)cs1**

conformer,shape,ΔE (kJ/mol)
1,C1-C2-O4-C5 176°; C2-O4-C5-N6 -84°; N6-C7-N8-H14 154°,0.0
2,C1-C2-O4-C5 -12°; C2-O4-C5-N6 -60°; N6-C7-N8-H14 -157°,9.1
3,C1-C2-O4-C5 -11°; C2-O4-C5-N6 -61°; N6-C7-N8-H14 24°,10.8

**CC(=O)c1csc(Br)n1**

conformer,shape,ΔE (kJ/mol)
1,C1-C2-C4-C5 -179°,0.0
2,C1-C2-C4-C5 0°,16.5

**CC(=O)c1csc(C#N)n1**

conformer,shape,ΔE (kJ/mol)
1,C1-C2-C4-C5 179°,0.0
2,C1-C2-C4-C5 0°,18.3

**CC(=O)c1csc(C(C)=O)n1**

conformer,shape,ΔE (kJ/mol)
1,C1-C2-C4-C5 -180°; S6-C7-C8-C9 180°,0.0
2,C1-C2-C4-C5 0°; S6-C7-C8-C9 -180°,14.4
3,C1-C2-C4-C5 180°; S6-C7-C8-C9 -1°,20.6

**CC(=O)c1csc(Cl)n1**

conformer,shape,ΔE (kJ/mol)
1,C1-C2-C4-C5 179°,0.0
2,C1-C2-C4-C5 0°,16.4

**CC(=O)c1csc(F)n1**

conformer,shape,ΔE (kJ/mol)
1,C1-C2-C4-C5 -179°,0.0
2,C1-C2-C4-C5 1°,15.6